## Computed geometry (isolated molecules, Å, at the energy minimum)

23
C9H11F3
H -1.04 0.72 -2.52
F 0.58 1.73 2.13
F 2.28 3.05 2.25
H 0.49 -1.55 -1.09
H 0.66 0.15 -2.89
H -1.11 -0.86 1.59
C 0.29 0.61 -0.75
C 1.72 0.75 -0.45
C 1.48 2.41 1.39
C -1.88 -2.79 1.34
C -0.24 -0.76 -1.08
C -1.51 -1.59 0.89
H 2.39 0.15 -1.05
H -2.26 -0.29 -0.62
H -2.28 -3.53 0.66
H 3.34 1.56 0.63
H -1.79 -3.05 2.38
H -0.39 1.25 -0.20
C -0.13 0.26 -2.16
F 0.78 3.35 0.73
C -1.60 -1.15 -0.54
H -2.03 -1.95 -1.14
C 2.27 1.53 0.48

Structure: C=CC[C@H]1C[C@@H]1/C=C\C(F)(F)F

27
C11H16
C -0.80 -0.29 2.15
C -0.11 1.00 -0.01
H 2.46 1.82 -3.60
C 2.50 1.24 -2.69
H -2.60 -2.58 0.22
H -0.26 -1.64 0.60
C 2.15 -0.21 -2.76
C 1.20 0.76 -2.11
H -0.90 -2.41 2.02
H 1.86 -0.62 -3.72
H 0.30 1.01 -2.67
H -1.50 -0.12 2.96
H 2.67 -0.89 -2.11
H -4.24 -0.81 0.18
H -0.98 1.25 -0.60
H 1.92 0.49 -0.07
C -1.03 -1.55 1.37
C -3.29 -0.67 0.68
H 1.39 -0.38 1.92
C -2.38 -1.64 0.71
C -0.31 0.97 1.46
C 1.04 0.74 -0.65
H 0.85 0.64 3.32
C 0.60 0.20 2.37
H 3.27 1.54 -1.99
H -3.12 0.29 1.15
H -0.71 1.89 1.87

Structure: C=CC[C@H]1C[C@H]1/C=C/C1CC1

27
C11H16
C -1.63 -2.05 1.12
C -0.74 0.24 -0.72
C 1.28 1.74 -0.95
H -1.82 0.21 -0.63
H 0.68 -0.75 1.98
C 1.70 2.92 -1.78
C -0.04 -1.05 -0.74
H 0.92 3.49 -2.25
H -0.81 2.32 -0.79
C -0.13 -0.78 2.70
C -0.73 -2.27 -1.31
H -0.14 -2.95 -1.91
H 1.13 3.60 0.25
H 0.34 -2.80 0.53
H -2.03 -3.04 1.33
H 0.03 -0.31 3.66
C 1.83 2.98 -0.29
H 2.60 2.82 -2.37
H 1.03 -1.00 -0.91
H -1.75 -2.13 -1.65
H 1.94 0.89 -0.97
C -0.48 -2.19 0.16
H -2.45 -1.51 0.64
C -1.29 -1.37 2.41
C -0.16 1.45 -0.81
H 2.81 2.92 0.14
H -2.08 -1.37 3.16

Structure: C=CC[C@H]1C[C@H]1/C=C\C1CC1

27
C11H16
H 0.43 -1.69 -0.44
C 2.49 -0.94 -2.33
H -4.54 0.53 1.18
C -3.48 0.60 1.39
H -3.09 -0.16 2.04
C 1.49 -1.11 1.40
H 2.74 -2.56 -0.99
H 2.48 -1.21 1.82
H -3.08 1.36 -0.63
C 1.34 -1.22 -0.09
C 1.19 0.12 0.56
C -1.25 0.44 0.09
H 3.31 -1.21 -2.98
H -0.13 1.66 1.36
C 2.56 -1.49 -0.93
H -2.08 2.11 2.19
H -3.49 2.83 1.31
C -2.57 1.09 0.28
H 0.68 -1.48 2.01
H 2.03 0.79 0.43
H 1.55 0.20 -3.82
H 0.69 0.16 -2.19
H 3.44 -1.07 -0.43
C -0.12 0.80 0.69
C -2.86 1.97 1.46
C 1.52 -0.15 -2.80
H -1.24 -0.40 -0.59

Structure: C=CC[C@H]1C[C@@H]1/C=C/C1CC1